Calculated binding of pairs of molecules (gas phase, best geometry found, against the relaxed molecules far apart, ±0.004 eV)

pair: binding energy (eV), closest contact
CNC(=O)CBr with S: 0.186, O···H 2.13 Å